## Bond dissociation enthalpy by substituent, computed (gas phase, 298.15 K, ±0.02 eV)

| substituent | molecule | product | bond dissociation enthalpy (eV) |
| --- | --- | --- | --- |
| H | CC(C)c1ncccn1 | CC(C)c1n[c]ccn1 + [H] | 4.593 |
| phenyl | CC(C)c1nccc(-c2ccccc2)n1 | CC(C)c1n[c]cc(-c2ccccc2)n1 + [H] | 4.608 |
| acetyl | CC(=O)c1ccnc(C(C)C)n1 | CC(=O)c1c[c]nc(C(C)C)n1 + [H] | 4.621 |
| cyanomethyl | CC(C)c1nccc(CC#N)n1 | CC(C)c1n[c]cc(CC#N)n1 + [H] | 4.624 |
| cyano | CC(C)c1nccc(C#N)n1 | CC(C)c1n[c]cc(C#N)n1 + [H] | 4.632 |
| acetamido | CC(=O)Nc1ccnc(C(C)C)n1 | CC(=O)Nc1c[c]nc(C(C)C)n1 + [H] | 4.641 |
| acetoxy | CC(=O)Oc1ccnc(C(C)C)n1 | CC(=O)Oc1c[c]nc(C(C)C)n1 + [H] | 4.658 |
| methoxy | COc1ccnc(C(C)C)n1 | COc1c[c]nc(C(C)C)n1 + [H] | 4.664 |